Binding of pairs of molecules (calculated, isolated molecules, best geometry found, against the relaxed molecules far apart, ±0.4 kJ/mol)

pair: energy gained on contact (kJ/mol), closest contact
F[C@@H](Cl)CCl with C#C (acetylene): 14.9, H···C 2.88 Å
CSC (dimethyl sulfide) with CBr (bromomethane): 15.3, S···H 2.83 Å
CC([SiH3])=S with CF (fluoromethane): 16.5, H···F 2.72 Å
Cl[C@@H]1C[C@@H]1Cl with N (ammonia): 16.6, H···N 2.38 Å
CN(C=O)C[SiH3] with CF (fluoromethane): 19.1, O···H 2.50 Å
C=C(C)C1CC1 with CC(=O)O (acetic acid): 23.6, C···H 2.27 Å
CCO (ethanol) with Nc1ccccc1 (aniline): 28.9, H···N 2.05 Å
N#CCC(N)=S with CSC (dimethyl sulfide): 34.1, H···S 2.36 Å